Molecules heated until they break, 1.5 ps at each temperature, computed

| SMILES | first breaks at (K) | bonds broken | pieces |
| --- | --- | --- | --- |
| O=C(O)C12CC(C34CC5CC(CC(C5)C3)C4)(C1)C2 | 3200 | 3 C–C | C13H19 and C3H3O2 |
| [N-]=[N+]=NB1NBN(N=[N+]=[N-])B(N=[N+]=[N-])N1N=[N+]=[N-] | 2500 | 2 B–N and 2 N=N | B3H2N9 and 3 N2 |
| [N-]=[N+]=Nc1ccc(-c2cc(C(=O)C(=O)O)c3ccc4cc(NNC5CC5)cc5ccc2c3c45)cc1 | 3200 | C–C and N=N | C26H18N3O, CHO2 and N2 |
| CC(C)(/C=C/PN=[N+]=[N-])c1cccc(PBr)c1N=[N+]=[N-] | 3200 | C–C | C5H9N3P and C6H4BrN3P |
| N#C[SiH2]N=Nc1cc2ccc3c(N=N[SiH2]C#N)cc(N=N[SiH2]C#N)c4ccc(c1N=N[SiH2]C#N)c2c34 | 2500 | C–N and N–Si | C19H12N9Si3, CH2NSi and N2 |
| O=C(O)NCC(CNC(=O)O)CNC(=O)O | 4000 | C–C, C–N and O–H | C4H9N2O2, C2H4NO2 and CO2 |
| CC(C)(C)OOc1ccc([Si](c2ccc(OOC(C)(C)C)cc2)(c2ccc(OOC(C)(C)C)cc2)c2ccc(OOC(C)(C)C)cc2)cc1 | 1800 | 2 O–O | C32H34O6Si and 2 C4H9O |
| O[SiH2]NNP1(NN[SiH2]O)=N[PH2]=N[PH2]=N1 | none up to 4000 | none | P3Si2H14N7O2 |

SMILES	first breaks at (K)	bonds broken	pieces
COC(=O)B1NBN(C(=O)OC)B(C(=O)OC)N1	3200	B–C and C–O	C5H12B3N3O5 and CO
N[SiH]([SiH3])C(=O)NBNNBr	3200	Br–N, B–N, 2 N–H and Si–H	CH8BN2OSi2, N2, HBr (hydrogen bromide) and H
CC(C)(C)B1NBN(C(C)(C)C)B(C(C)(C)C)N1	4000	B–C, C–C, C–H and C–N	C3H10B3N3, C4H9, C4H8 and CH3
O=CC12CC([SiH3])(C1)C2	none up to 4000	none	C6H10OSi